Geometry (calculated, isolated molecules, Å, at the energy minimum)

13
C5H7F
C -0.619 -0.999 -0.331
H -1.747 -0.569 1.595
F 0.032 -2.196 0.014
C 0.897 0.880 0.020
H -0.123 1.402 1.990
C -0.116 0.756 1.123
H 1.881 0.570 0.376
C -0.962 -0.256 0.924
H -0.219 0.507 -1.794
H 1.108 -0.635 -1.583
H -1.474 -1.296 -0.934
C 0.345 -0.067 -1.058
H 0.997 1.903 -0.342
SMILES: F[C@H]1C=CCC1

18
C7H9FO
C 0.361 0.855 0.799
H 1.823 -2.026 0.664
H 2.637 -2.448 -0.936
C 2.144 -1.708 -0.319
F -1.484 -1.477 -0.341
C 1.432 -0.594 -0.954
C 0.301 0.068 -0.279
H -1.292 -0.098 -1.769
O 2.719 -0.401 -0.372
H -1.047 2.370 1.434
H -2.155 1.701 -0.523
H 1.283 1.121 1.296
H -2.858 0.411 0.448
H -1.251 0.812 2.209
C -1.920 0.849 0.115
H 1.426 -0.562 -2.039
C -1.120 -0.166 -0.695
C -0.997 1.295 1.263
SMILES: F[C@H]1CCC=C1[C@@H]1CO1

20
C9H9FS
C 2.298 -0.993 -1.093
C 0.869 -1.288 -0.742
H 3.308 0.875 -0.466
H 2.550 -1.314 -2.104
H -3.633 1.252 2.007
C 0.240 -0.233 -0.201
H 2.973 -1.520 -0.415
H 2.301 1.013 -1.906
S -2.292 -1.372 -0.054
H 0.744 1.885 -0.373
H -4.488 -0.986 0.932
F 1.561 1.083 1.260
C -1.668 0.834 1.075
C 2.386 0.533 -0.932
C 1.185 0.932 -0.083
H 0.419 -2.262 -0.877
H -1.099 1.681 1.426
C -1.123 -0.152 0.292
C -3.031 0.596 1.399
C -3.499 -0.565 0.854
SMILES: F[C@H]1CCC=C1c1cccs1

16
C6H9F
H 0.339 2.612 1.043
C 1.007 1.803 0.753
H -2.288 -0.759 -1.095
C 0.250 0.621 0.273
C 0.922 -0.666 -0.132
H 1.269 -1.196 0.758
H -0.129 -1.232 -1.927
H -1.768 1.316 0.456
H -0.149 -2.504 -0.714
H -1.930 -1.404 0.496
H 1.707 2.162 -0.003
H 1.795 -0.502 -0.764
C -1.079 0.532 0.172
C -1.515 -0.817 -0.328
F 1.771 1.460 1.870
C -0.202 -1.427 -0.858
SMILES: FCC1=CCCC1

19
C7H9F3
C -0.487 0.729 0.088
H -0.169 -1.085 2.682
H 1.000 0.304 -2.239
C -0.216 0.653 1.391
H 0.740 -2.308 0.337
H 1.377 -0.650 1.965
F -2.179 1.648 -1.236
H -1.210 2.760 0.104
F -0.153 2.388 -1.542
H -0.997 -0.850 -1.299
C 1.071 -0.478 -1.487
C -0.022 -1.557 0.539
F 2.169 -0.190 -0.682
C 0.303 -0.702 1.778
H 1.266 -1.438 -1.966
H -0.329 1.473 2.088
H -0.969 -2.073 0.697
C -1.016 1.939 -0.584
C -0.180 -0.563 -0.633
SMILES: FC[C@H]1CCC=C1C(F)F

16
C6H8F2
C -0.853 0.221 0.123
F -2.138 -1.711 0.621
H -1.677 0.832 0.493
H -0.629 -1.761 -0.705
H 0.141 -0.922 1.704
H -2.109 -0.918 -1.224
H 1.931 1.278 -1.551
C -0.092 0.915 -0.962
H 2.018 -0.838 0.187
H 0.182 0.821 1.916
H 2.342 0.672 1.013
F -0.766 1.453 -1.987
C 0.251 0.024 1.178
C 1.596 0.141 0.423
C -1.426 -1.084 -0.392
C 1.229 0.877 -0.837
SMILES: FC[C@H]1CCC=C1F